Reaction energies, computed (isolated molecules, 298.15 K, ±0.7 kcal/mol)

| reaction | reaction enthalpy (kcal/mol) | Gibbs energy of reaction (kcal/mol) |
| --- | --- | --- |
| O=S(=O)(CO)NCCc1ccccc1 + ClCl → O=S(=O)(CO)NCCc1ccc(Cl)cc1 + Cl | -29.3 | -28.6 |
| O=S(=O)(CO)NCCc1ccccc1 → O=CS(=O)(=O)NCCc1ccccc1 + [H][H] | 25.6 | 16.5 |
| O=S(=O)(CO)NCF + ClCl → O=S(=O)(NCF)C(O)Cl + Cl | -28.2 | -27.1 |
| O=S(=O)(CO)NCF → O=CS(=O)(=O)NCF + [H][H] | 28.1 | 18.7 |